## Bonds broken and formed, calculated (gas phase, 298.15 K, bond dissociation enthalpies in kJ/mol, ±2 kJ/mol)

O=C1OCC1OC(F)(F)F + ClCl -> O=C1OCC1(Cl)OC(F)(F)F + Cl; broken C-H in O=C1OCC1OC(F)(F)F 406, Cl-Cl in ClCl 242; formed C-Cl in O=C1OCC1(Cl)OC(F)(F)F 320, H-Cl in Cl 431; ΔH 648 - 751 = -103 kJ/mol

CC(=O)Nc1ccc(C=O)cn1 + O -> CC(=O)O + Nc1ccc(C=O)cn1; broken C-N in CC(=O)Nc1ccc(C=O)cn1 369, O-H in O 496; formed C-O in CC(=O)O 457, N-H in Nc1ccc(C=O)cn1 403; ΔH 865 - 860 = 5 kJ/mol

CC(=O)CN(C)C + Br -> CN(C)CC(=O)Br + C; broken C-C in CC(=O)CN(C)C 347, Br-H in Br 365; formed C-Br in CN(C)CC(=O)Br 289, C-H in C 438; ΔH 712 - 727 = -15 kJ/mol

CC(C)C1CCCC(C(N)=O)C1 + Cl -> CC(C)C1CCC(Cl)C(C(N)=O)C1 + [H][H]; broken C-H in CC(C)C1CCCC(C(N)=O)C1 414, Cl-H in Cl 431; formed C-Cl in CC(C)C1CCC(Cl)C(C(N)=O)C1 362, H-H in [H][H] 435; ΔH 845 - 797 = 48 kJ/mol

Cc1cncc(C(C)(C)C)c1 + ClCl -> Cc1cnc(Cl)c(C(C)(C)C)c1 + Cl; broken C-H in Cc1cncc(C(C)(C)C)c1 443, Cl-Cl in ClCl 242; formed C-Cl in Cc1cnc(Cl)c(C(C)(C)C)c1 371, H-Cl in Cl 431; ΔH 685 - 802 = -117 kJ/mol

CS(=O)(=O)c1cccc(S(=O)(=O)NCCl)c1 + N -> CS(=O)(=O)c1cccc(S(=O)(=O)NC(N)Cl)c1 + [H][H]; broken C-H in CS(=O)(=O)c1cccc(S(=O)(=O)NCCl)c1 403, N-H in N 449; formed C-N in CS(=O)(=O)c1cccc(S(=O)(=O)NC(N)Cl)c1 364, H-H in [H][H] 435; ΔH 852 - 799 = 53 kJ/mol